**Computed reaction enthalpies from bond strengths (gas phase, 298.15 K, bond dissociation enthalpies in kcal/mol, machine-learned potential, ±0.5 kcal/mol)**

c1cc(C2CC2)ncn1 + Cl -> ClC1CC1c1ccncn1 + [H][H]
Broken: C-H in c1cc(C2CC2)ncn1 109.2, Cl-H in Cl 103.0
Formed: C-Cl in ClC1CC1c1ccncn1 91.8, H-H in [H][H] 104.1
ΔH = 212.2 - 195.9 = 16.3 kcal/mol